**Calculated tautomeric equilibria (isolated molecules, 298.15 K, ±0.4 to 0.9 kcal/mol)**

tautomer A,tautomer B,ΔH (A to B) (kcal/mol),ΔG (A to B) (kcal/mol)
O=C(C=Cc1cc(C(F)F)nnn1)NC1CCCCC1,OC(C=Cc1cc(C(F)F)nnn1)=NC1CCCCC1,15.5,15.5
NC(CC(=O)O)CC(F)F,NC(C=C(O)O)CC(F)F,20.0,19.8
CC(=O)Nc1c[nH]c(C=O)n1,C=C(O)Nc1cnc(C=O)[nH]1,28.7,29.0
CC(=O)Nc1c[nH]c(C=O)n1,CC(O)=NC1=NC(=CO)N=C1,18.9,20.0
CC(=O)Nc1c[nH]c(C=O)n1,C=C(O)N=C1C=NC(=CO)N1,41.7,42.6
CC(=O)Nc1c[nH]c(C=O)n1,CC(=O)Nc1cnc(C=O)[nH]1,2.4,2.4
O=C1C=CCC(c2ccccc2)C1,OC1=CC(c2ccccc2)CC=C1,12.0,12.0
O=C1C=CCC(c2ccccc2)C1,OC1=CC=CC(c2ccccc2)C1,10.5,10.6
O=C1C=CCC(c2ccccc2)C1,O=C1CC=CC(c2ccccc2)C1,3.0,2.7
O=C1C=CCC(c2ccccc2)C1,OC1=CC(c2ccccc2)C=CC1,10.8,10.7
CC(=O)NCNC(=O)C(C)N,C=C(O)NCNC(O)=C(C)N,53.1,54.0
CC(=O)NCNC(=O)C(C)N,CC(O)=NCNC(=O)C(C)N,10.4,11.9
CC(=O)NCNC(=O)C(C)N,C=C(N)C(O)NCNC(C)=O,26.4,27.2
CC(=O)NCNC(=O)C(C)N,CC(=O)NCN=C(O)C(C)N,12.6,13.3
CSc1cc(OC(C)=O)ccn1,C=C(O)Oc1ccnc(SC)c1,24.6,25.2
CC(=O)C1CN(CN)CCO1,C=C(O)C1CN(CN)CCO1,10.9,11.4
CC(=O)C1CN(CN)CCO1,CC(O)=C1CN(CN)CCO1,8.9,9.1
COC(=O)C(O)CC=O,COC(O)C(=O)C=CO,11.8,12.2
COC(=O)C(O)CC=O,COC(O)C(=O)CC=O,15.8,15.6
COC(=O)C(O)CC=O,COC(O)=C(O)CC=O,24.3,24.0
COC(=O)C(O)CC=O,COC(O)=C(O)C=CO,29.0,28.8